Computed isomers (isolated molecules, 298.15 K):

**C15H24F3N3OS (±1 kcal/mol)**

isomer,ΔH relative to the lowest isomer listed (kcal/mol)
N#C[C@H]1C[C@H](OCCCC[C@@H]2C[C@H](C(F)(F)F)CN2)[C@H]1SCN,0.0
C=C[C@H]1[C@@H]2CC[C@H](N)C[C@H]2[C@@H](S)C[C@]1(F)N(C)/C=N\OC(F)F,19.3

**C16H28FN5O (±0.3 kcal/mol)**

isomer,ΔH relative to the lowest isomer listed (kcal/mol)
C[C@](F)(NCCCOC[C@H]1CCC[C@H]2CCC[C@@H]21)c1nn[nH]n1,0.0
C[C@](F)(NCCCOC[C@H]1CCC[C@H]2CCC[C@H]21)c1nn[nH]n1,1.2
C[C@](F)(NCCCOC[C@@H]1CCC[C@H]2CCC[C@@H]21)c1nn[nH]n1,2.4
C[C@](F)(NCCCOC[C@H]1CCC[C@@H]2CCC[C@H]21)c1nn[nH]n1,3.3

**C12H15N5O3S (±0.3 kcal/mol)**

isomer,ΔH relative to the lowest isomer listed (kcal/mol)
C=CO[C@H](/C=N/C1CC1)c1snnc1N(/C=N\O)C(C)=O,0.0
C=CO[C@H](/C=N/C1CC1)c1snnc1N(/C=N/O)C(C)=O,0.1
C=CO[C@H](/C=N\C1CC1)c1snnc1N(/C=N/O)C(C)=O,3.0
C=CO[C@H](/C=N\C1CC1)c1snnc1N(/C=N\O)C(C)=O,5.4

**C8H12O3 (±0.2 kcal/mol)**

isomer,ΔH relative to the lowest isomer listed (kcal/mol)
C=CCOC(=O)/C=C\CCO,0.0
C=CCOC(=O)/C=C/CCO,0.6

**C12H21ClF3NO (±0.3 kcal/mol)**

isomer,ΔH relative to the lowest isomer listed (kcal/mol)
CNC[C@H](C)[C@]1(CO)C[C@@H](Cl)C[C@H](C(F)(F)F)C1,0.0
CNC[C@H](C)[C@]1(CO)C[C@H](Cl)C[C@H](C(F)(F)F)C1,2.4
CNC[C@H](C)[C@@]1(CO)C[C@H](Cl)C[C@H](C(F)(F)F)C1,3.7
CNC[C@H](C)[C@]1(CO)C[C@H](Cl)C[C@@H](C(F)(F)F)C1,4.0

**C9H14N2O2S (±0.2 kcal/mol)**

isomer,ΔH relative to the lowest isomer listed (kcal/mol)
C[S@](=O)[C@@](N)(O)Cc1ccc(N)cc1,0.0
C[S@](=O)[C@](N)(O)Cc1ccc(N)cc1,0.7

**C14H17N3 (±0.7 kcal/mol)**

isomer,ΔH relative to the lowest isomer listed (kcal/mol)
c1ncc2ccc(CC3CCCCC3)nc2n1,0.0
Cc1cnc(CNc2ccc3c(c2)CCC3)[nH]1,2.0
c1ccc2nc(NCN3CCCC3)ccc2c1,8.2
NCc1cccc2nnc3c(c12)CCCCC3,29.1
CC(C)(C)c1cncc(Cc2cccnn2)c1,31.2
Cc1nnc2c(CC3(C)CCC3)cccc2n1,39.4

**C8H11F (±0.19 kcal/mol)**

isomer,ΔH relative to the lowest isomer listed (kcal/mol)
F/C=C\C=C\C1CCC1,0.0
F/C=C/C=C/C1CCC1,0.5
F/C=C\C=C/C1CCC1,1.2
F/C=C/C=C\C1CCC1,1.6